**Effects of one substituent (computed, isolated molecules, 298.15 K, machine-learned potential, ±0.02 eV)**

Bond dissociation enthalpy

substituent: molecule; product; bond dissociation enthalpy (eV)
H: NCc1ccccc1; NCc1[c]cccc1 + [H]; 4.873
dihydroxyboryl: NCc1cccc(B(O)O)c1; NCc1[c]ccc(B(O)O)c1 + [H]; 4.873
formyl: NCc1cccc(C=O)c1; NCc1[c]ccc(C=O)c1 + [H]; 4.885
methoxycarbonyl: COC(=O)c1cccc(CN)c1; COC(=O)c1cc[c]c(CN)c1 + [H]; 4.893
difluoromethyl: NCc1cccc(C(F)F)c1; NCc1[c]ccc(C(F)F)c1 + [H]; 4.895
2-furyl: NCc1cccc(-c2ccco2)c1; NCc1[c]ccc(-c2ccco2)c1 + [H]; 4.896
cyano: N#Cc1cccc(CN)c1; N#Cc1cc[c]c(CN)c1 + [H]; 4.897
methylsulfonyl: CS(=O)(=O)c1cccc(CN)c1; CS(=O)(=O)c1cc[c]c(CN)c1 + [H]; 4.898
nitro: NCc1cccc([N+](=O)[O-])c1; NCc1[c]ccc([N+](=O)[O-])c1 + [H]; 4.904
methylthio: CSc1cccc(CN)c1; CSc1cc[c]c(CN)c1 + [H]; 4.905
bromo: NCc1cccc(Br)c1; NCc1[c]ccc(Br)c1 + [H]; 4.907
mercapto: NCc1cccc(S)c1; NCc1[c]ccc(S)c1 + [H]; 4.907
hydroxy: NCc1cccc(O)c1; NCc1[c]ccc(O)c1 + [H]; 4.925
dimethylamino: CN(C)c1cccc(CN)c1; CN(C)c1cc[c]c(CN)c1 + [H]; 4.926

Deprotonation enthalpy

substituent: molecule; product; deprotonation enthalpy (eV)
carboxy: O=C(O)CNC(=O)O; O=C(O)[CH-]NC(=O)O; 15.162
4-(trifluoromethyl)phenyl: O=C(O)CNc1ccc(C(F)(F)F)cc1; O=C(O)[CH-]Nc1ccc(C(F)(F)F)cc1; 15.212
cyano: N#CNCC(=O)O; N#CN[CH-]C(=O)O; 15.253
carboxymethyl: O=C(O)CNCC(=O)O; O=C(O)[CH-]NCC(=O)O; 15.254
4-pyridyl: O=C(O)CNc1ccncc1; O=C(O)[CH-]Nc1ccncc1; 15.282
methylsulfinyl: CS(=O)NCC(=O)O; CS(=O)N[CH-]C(=O)O; 15.291
carbamoyl: NC(=O)NCC(=O)O; NC(=O)N[CH-]C(=O)O; 15.308
formyl: O=CNCC(=O)O; O=CN[CH-]C(=O)O; 15.409
2-hydroxyethyl: O=C(O)CNCCO; O=C(O)[CH-]NCCO; 15.428
trifluoromethyl: O=C(O)CNC(F)(F)F; O=C(O)[CH-]NC(F)(F)F; 15.437
4-fluorophenyl: O=C(O)CNc1ccc(F)cc1; O=C(O)[CH-]Nc1ccc(F)cc1; 15.489
acetyl: CC(=O)NCC(=O)O; CC(=O)N[CH-]C(=O)O; 15.493
hydroxymethyl: O=C(O)CNCO; O=C(O)[CH-]NCO; 15.494
phenyl: O=C(O)CNc1ccccc1; O=C(O)[CH-]Nc1ccccc1; 15.560
methoxycarbonyl: COC(=O)NCC(=O)O; COC(=O)N[CH-]C(=O)O; 15.561
methylthio: CSNCC(=O)O; CSN[CH-]C(=O)O; 15.566
difluoromethyl: O=C(O)CNC(F)F; O=C(O)[CH-]NC(F)F; 15.575
4-methylphenyl: Cc1ccc(NCC(=O)O)cc1; Cc1ccc(N[CH-]C(=O)O)cc1; 15.601
mercapto: O=C(O)CNS; O=C(O)[CH-]NS; 15.611
4-methoxyphenyl: COc1ccc(NCC(=O)O)cc1; COc1ccc(N[CH-]C(=O)O)cc1; 15.644
dimethylphosphino: CP(C)NCC(=O)O; CP(C)N[CH-]C(=O)O; 15.645
4-aminophenyl: Nc1ccc(NCC(=O)O)cc1; Nc1ccc(N[CH-]C(=O)O)cc1; 15.673
vinyl: C=CNCC(=O)O; C=CN[CH-]C(=O)O; 15.720
silyl: O=C(O)CN[SiH3]; O=C(O)[CH-]N[SiH3]; 15.727
2-oxopropyl: CC(=O)CNCC(=O)O; CC(=O)CN[CH-]C(=O)O; 15.739
dimethylamino: CN(C)NCC(=O)O; CN(C)N[CH-]C(=O)O; 15.752
propargyl: C#CCNCC(=O)O; C#CCN[CH-]C(=O)O; 15.755
isopropenyl: C=C(C)NCC(=O)O; C=C(C)N[CH-]C(=O)O; 15.766
oxiranyl: O=C(O)CNC1CO1; O=C(O)[CH-]NC1CO1; 15.775
amino: NNCC(=O)O; NN[CH-]C(=O)O; 15.779
fluoromethyl: O=C(O)CNCF; O=C(O)[CH-]NCF; 15.803
benzyl: O=C(O)CNCc1ccccc1; O=C(O)[CH-]NCc1ccccc1; 15.818
methoxymethyl: COCNCC(=O)O; COCN[CH-]C(=O)O; 15.831
tert-butyl: CC(C)(C)NCC(=O)O; CC(C)(C)N[CH-]C(=O)O; 15.831
allyl: C=CCNCC(=O)O; C=CCN[CH-]C(=O)O; 15.867
isopropyl: CC(C)NCC(=O)O; CC(C)N[CH-]C(=O)O; 15.882
cyclopropyl: O=C(O)CNC1CC1; O=C(O)[CH-]NC1CC1; 15.927
ethyl: CCNCC(=O)O; CCN[CH-]C(=O)O; 15.945
aminomethyl: NCNCC(=O)O; NCN[CH-]C(=O)O; 15.958
H: NCC(=O)O; N[CH-]C(=O)O; 16.037